## Electron affinities of radicals (computed, gas phase, 298.15 K, ±0.6 kcal/mol)

| radical | anion | electron affinity (kcal/mol) |
| --- | --- | --- |
| [CH2]C(=O)Oc1cc(C2CC2)oc1C(C)(C)C | [CH2-]C(=O)Oc1cc(C2CC2)oc1C(C)(C)C | 48.4 |
| COc1ccc([CH]C(=O)CC(O)C2CO2)cc1 | COc1ccc([CH-]C(=O)CC(O)C2CO2)cc1 | 56.7 |
| COc1ccc(CC(=O)[CH]C(O)C2CO2)cc1 | COc1ccc(CC(=O)[CH-]C(O)C2CO2)cc1 | 57.8 |
| COc1ccc(CC(=O)CC([O])C2CO2)cc1 | COc1ccc(CC(=O)CC([O-])C2CO2)cc1 | 65.9 |
| C=CC[C](C(C)=O)P(C(F)F)N(C(N)=O)C(=O)c1nnn[nH]1 | C=CC[C-](C(C)=O)P(C(F)F)N(C(N)=O)C(=O)c1nnn[nH]1 | 77.3 |
| C=CCC(C(C)=O)P(C(F)F)N(C([NH])=O)C(=O)c1nnn[nH]1 | C=CCC(C(C)=O)P(C(F)F)N(C([NH-])=O)C(=O)c1nnn[nH]1 | 94.7 |